Calculated dissociation curves (gas phase, molecules kept rigid in the shapes that they have in contact, zero with the same shapes far apart, ±0.4 kJ/mol)

C=C=CCCC and COC=O, C···C:

distance (Å)	energy (kJ/mol)
2.95	-5.7
3.15	-13.2
3.35	-15.1
3.55	-14.2
3.75	-12.4
4.05	-9.4
4.35	-6.9
4.85	-4.0
5.35	-2.3
6.35	-0.8
7.35	-0.4
9.35	-0.1

C/C=C(/C)O and O=c1cc[nH]c(=O)[nH]1, H···O:

distance (Å)	energy (kJ/mol)
1.48	-14.3
1.68	-34.1
1.88	-38.4
2.08	-36.1
2.28	-31.5
2.58	-24.0
2.88	-17.8
3.38	-10.6
3.88	-6.4
4.88	-2.6
5.88	-1.2
7.88	-0.4

[O-][N+]#C[C@@H]1CO1 and Cl, O···Cl:

distance (Å)	energy (kJ/mol)
2.78	-9.0
2.98	-21.6
3.18	-24.4
3.38	-23.0
3.58	-20.0
3.88	-15.3
4.18	-11.4
4.68	-7.1
5.18	-4.5
6.18	-1.9
7.18	-0.8
9.18	-0.2

N#Cc1ccccc1 and Oc1ccccn1, C···C:

distance (Å)	energy (kJ/mol)
2.93	-9.9
3.13	-19.0
3.33	-21.1
3.53	-19.9
3.73	-17.5
4.03	-13.6
4.33	-10.3
4.83	-6.4
5.33	-4.0
6.33	-2.0
7.33	-1.1
9.33	-0.5

OO and c1ccc2[nH]ccc2c1, O···C:

distance (Å)	energy (kJ/mol)
2.73	-14.6
2.93	-26.6
3.13	-29.3
3.33	-27.7
3.53	-24.4
3.83	-19.0
4.13	-14.5
4.63	-9.3
5.13	-6.2
6.13	-2.9
7.13	-1.7
9.13	-0.6

c1cc[nH+]cc1 and N#Cc1ccccc1, H···N:

distance (Å)	energy (kJ/mol)
1.33	-57.0
1.53	-92.5
1.73	-100.4
1.93	-96.2
2.13	-87.7
2.43	-73.7
2.73	-61.6
3.23	-46.7
3.73	-36.7
4.73	-24.7
5.73	-18.0
7.73	-11.2